# Bonds broken and formed (calculated, gas phase, 298.15 K, bond dissociation enthalpies in kcal/mol, ±0.5 kcal/mol)

C#CC(C)COC + [H][H] → CCCOC + C#C: ΔH -4.3 kcal/mol
  broken: C-C in C#CC(C)COC 124.5, H-H in [H][H] 104.1
  formed: C-H in CCCOC 99.7, C-H in C#C 133.2

C=CN1CCN(C#N)CC1 + Br → C=CBr + N#CN1CCNCC1: ΔH 8.6 kcal/mol
  broken: C-N in C=CN1CCN(C#N)CC1 96.8, Br-H in Br 87.2
  formed: C-Br in C=CBr 79.8, N-H in N#CN1CCNCC1 95.6

CC(=O)CC=CCC(C)(C)C + [H][H] → CC(C)=O + C=CCC(C)(C)C: ΔH -8.1 kcal/mol
  broken: C-C in CC(=O)CC=CCC(C)(C)C 95.3, H-H in [H][H] 104.1
  formed: C-H in CC(C)=O 96.4, C-H in C=CCC(C)(C)C 111.1